## Electron affinities of radicals, calculated (isolated molecules, 298.15 K, machine-learned potential, ±0.02 eV)

radical: anion | electron affinity (eV)
- [NH]CC1CCC(=O)N1: [NH-]CC1CCC(=O)N1 | 1.365
- NC(=O)[C]1CCC(=O)N1: NC(=O)[C-]1CCC(=O)N1 | 1.398
- NCC1C[CH]C(=O)N1: NCC1C[CH-]C(=O)N1 | 1.480
- Nc1ccc(C2C[CH]C(=O)N2)cc1: Nc1ccc(C2C[CH-]C(=O)N2)cc1 | 1.518
- O=C1CC[C](C(=O)O)N1: O=C1CC[C-](C(=O)O)N1 | 1.591
- NC(=O)C1C[CH]C(=O)N1: NC(=O)C1C[CH-]C(=O)N1 | 1.861
- [NH]c1ccc(C2CCC(=O)N2)cc1: [NH-]c1ccc(C2CCC(=O)N2)cc1 | 1.978
- O=C1[CH]CC(C(=O)O)N1: O=C1[CH-]CC(C(=O)O)N1 | 2.136
- Nc1ccc(C2CCC(=O)[N]2)cc1: Nc1ccc(C2CCC(=O)[N-]2)cc1 | 2.791
- NCC1CCC(=O)[N]1: NCC1CCC(=O)[N-]1 | 2.800
- NC(=O)C1CCC(=O)[N]1: NC(=O)C1CCC(=O)[N-]1 | 3.147
- [NH]C(=O)C1CCC(=O)N1: [NH-]C(=O)C1CCC(=O)N1 | 3.437
- O=C1CCC(C(=O)O)[N]1: O=C1CCC(C(=O)O)[N-]1 | 3.582
- [O]C(=O)C1CCC(=O)N1: O=C1CCC(C(=O)[O-])N1 | 4.040